Enthalpies of homolysis, calculated (isolated molecules, 298.15 K, ±0.5 kcal/mol)

**N#Cc1cncc(O)c1**

bond,radicals formed,enthalpy of homolysis (kcal/mol)
C-C,[C]#N + Oc1c[c]cnc1,132.2
C-H,N#Cc1[c]c(O)cnc1 + hydrogen atom ([H]),114.9
C-O,N#Cc1c[c]cnc1 + hydroxyl radical ([OH]),111.7
C-H,N#Cc1[c]ncc(O)c1 + hydrogen atom ([H]),109.8
C-H,N#Cc1cn[c]c(O)c1 + hydrogen atom ([H]),106.7
O-H,N#Cc1cncc([O])c1 + hydrogen atom ([H]),90.7

**NC(=O)c1cncc(-c2ccccc2)c1**

bond,radicals formed,enthalpy of homolysis (kcal/mol)
C-C,NC(=O)c1c[c]cnc1 + phenyl radical ([c]1ccccc1),118.8
C-H,NC(=O)c1cncc(-c2cc[c]cc2)c1 + hydrogen atom ([H]),113.1
C-H,NC(=O)c1cncc(-c2c[c]ccc2)c1 + hydrogen atom ([H]),112.8
C-H,NC(=O)c1cncc(-c2[c]cccc2)c1 + hydrogen atom ([H]),112.5
N-H,[NH]C(=O)c1cncc(-c2ccccc2)c1 + hydrogen atom ([H]),111.1
C-H,NC(=O)c1[c]c(-c2ccccc2)cnc1 + hydrogen atom ([H]),111.1
C-H,NC(=O)c1cn[c]c(-c2ccccc2)c1 + hydrogen atom ([H]),107.0
C-H,NC(=O)c1[c]ncc(-c2ccccc2)c1 + hydrogen atom ([H]),105.0
C-C,N[C]=O + [c]1cncc(-c2ccccc2)c1,100.7
C-N,amino radical ([NH2]) + O=[C]c1cncc(-c2ccccc2)c1,98.9

**NC(=O)c1cncc(C(=O)O)c1**

bond,radicals formed,enthalpy of homolysis (kcal/mol)
C-H,NC(=O)c1[c]c(C(=O)O)cnc1 + hydrogen atom ([H]),111.8
N-H,[NH]C(=O)c1cncc(C(=O)O)c1 + hydrogen atom ([H]),111.3
O-H,NC(=O)c1cncc(C([O])=O)c1 + hydrogen atom ([H]),110.8
C-O,NC(=O)c1cncc([C]=O)c1 + hydroxyl radical ([OH]),110.1
C-H,NC(=O)c1cn[c]c(C(=O)O)c1 + hydrogen atom ([H]),108.6
C-C,NC(=O)c1c[c]cnc1 + O=[C]O,106.0
C-H,NC(=O)c1[c]ncc(C(=O)O)c1 + hydrogen atom ([H]),105.1
C-C,N[C]=O + O=C(O)c1c[c]cnc1,100.3
C-N,amino radical ([NH2]) + O=[C]c1cncc(C(=O)O)c1,99.1

**NC(=O)c1cncc(C(N)=O)c1**

bond,radicals formed,enthalpy of homolysis (kcal/mol)
N-H,[NH]C(=O)c1cncc(C(N)=O)c1 + hydrogen atom ([H]),111.5
C-H,NC(=O)c1[c]c(C(N)=O)cnc1 + hydrogen atom ([H]),110.5
C-H,NC(=O)c1[c]ncc(C(N)=O)c1 + hydrogen atom ([H]),105.0
C-C,N[C]=O + NC(=O)c1c[c]cnc1,100.5
C-N,amino radical ([NH2]) + NC(=O)c1cncc([C]=O)c1,99.4